**Computed bonds broken and formed (isolated molecules, 298.15 K, bond dissociation enthalpies in kJ/mol, machine-learned potential, ±2 kJ/mol)**

CS(=O)(=O)CC(O)CC#N + ClCl -> CS(=O)(=O)CCl + N#CCC(O)Cl; broken C-C in CS(=O)(=O)CC(O)CC#N 387.0, Cl-Cl in ClCl 242.0; formed C-Cl in CS(=O)(=O)CCl 344.8, C-Cl in N#CCC(O)Cl 345.3; ΔH 629.0 - 690.1 = -61.1 kJ/mol